# Enthalpies of homolysis (computed, gas phase, 298.15 K, some bonds left out, from a machine-learned potential, ±0.02 eV)

## CS(=O)C=N

| bond | radicals formed | enthalpy of homolysis (eV) |
| --- | --- | --- |
| C-S | methyl radical ([CH3]) + N=C[S]=O | 2.308 |
| C-S | C[S]=O + [CH]=N | 2.281 |
| C-H | [CH2]S(=O)C=N + hydrogen atom ([H]) | 4.386 |
| C-H | CS(=O)[C]=N + hydrogen atom ([H]) | 4.253 |

## CC(=O)OC=CCCO

| bond | radicals formed | enthalpy of homolysis (eV) |
| --- | --- | --- |
| C-C | methyl radical ([CH3]) + O=[C]OC=CCCO | 4.160 |
| C-O | acetyl radical (C[C]=O) + [O]C=CCCO | 3.160 |
| C-O | CC([O])=O + [CH]=CCCO | 4.353 |
| C-C | [CH]=COC(C)=O + [CH2]CO | 4.534 |
| C-C | [CH2]C=COC(C)=O + [CH2]O | 3.114 |
| C-O | [CH2]CC=COC(C)=O + hydroxyl radical ([OH]) | 4.138 |
| C-H | [CH2]C(=O)OC=CCCO + hydrogen atom ([H]) | 4.264 |
| C-H | CC(=O)O[C]=CCCO + hydrogen atom ([H]) | 4.811 |
| C-H | CC(=O)OC=[C]CCO + hydrogen atom ([H]) | 4.815 |
| C-H | CC(=O)OC=C[CH]CO + hydrogen atom ([H]) | 3.758 |
| C-H | CC(=O)OC=CC[CH]O + hydrogen atom ([H]) | 4.124 |
| O-H | CC(=O)OC=CCC[O] + hydrogen atom ([H]) | 4.590 |

## Nc1cccc(C(=O)OCC(F)(F)F)c1

| bond | radicals formed | enthalpy of homolysis (eV) |
| --- | --- | --- |
| C-N | amino radical ([NH2]) + O=C(OCC(F)(F)F)c1c[c]ccc1 | 4.552 |
| C-C | Nc1c[c]ccc1 + O=[C]OCC(F)(F)F | 4.758 |
| C-O | Nc1cccc([C]=O)c1 + [O]CC(F)(F)F | 4.350 |
| C-O | Nc1cccc(C([O])=O)c1 + [CH2]C(F)(F)F | 3.806 |
| C-C | [CH2]OC(=O)c1cccc(N)c1 + F[C](F)F | 4.176 |
| C-F | Nc1cccc(C(=O)OC[C](F)F)c1 + fluorine atom ([F]) | 5.511 |
| N-H | [NH]c1cccc(C(=O)OCC(F)(F)F)c1 + hydrogen atom ([H]) | 4.005 |
| C-H | Nc1[c]ccc(C(=O)OCC(F)(F)F)c1 + hydrogen atom ([H]) | 4.916 |
| C-H | Nc1c[c]cc(C(=O)OCC(F)(F)F)c1 + hydrogen atom ([H]) | 4.900 |
| C-H | Nc1cc[c]c(C(=O)OCC(F)(F)F)c1 + hydrogen atom ([H]) | 4.986 |
| C-H | Nc1cccc(C(=O)O[CH]C(F)(F)F)c1 + hydrogen atom ([H]) | 4.313 |
| C-H | Nc1[c]c(C(=O)OCC(F)(F)F)ccc1 + hydrogen atom ([H]) | 4.969 |

## O=C(O)C1CC(C(F)(F)F)C(=O)O1

| bond | radicals formed | enthalpy of homolysis (eV) |
| --- | --- | --- |
| C-O | O=[C]C1CC(C(F)(F)F)C(=O)O1 + hydroxyl radical ([OH]) | 4.770 |
| C-C | O=[C]O + O=C1O[CH]CC1C(F)(F)F | 3.800 |
| C-C | O=C1[CH]CC(C(=O)O)O1 + F[C](F)F | 3.955 |
| C-F | O=C(O)C1CC([C](F)F)C(=O)O1 + fluorine atom ([F]) | 5.484 |
| O-H | [O]C(=O)C1CC(C(F)(F)F)C(=O)O1 + hydrogen atom ([H]) | 4.859 |
| C-H | O=C(O)[C]1CC(C(F)(F)F)C(=O)O1 + hydrogen atom ([H]) | 3.888 |
| C-H | O=C(O)C1[CH]C(C(F)(F)F)C(=O)O1 + hydrogen atom ([H]) | 4.371 |
| C-H | O=C1OC(C(=O)O)C[C]1C(F)(F)F + hydrogen atom ([H]) | 4.265 |

## CSc1cocc1OC(C)=O

| bond | radicals formed | enthalpy of homolysis (eV) |
| --- | --- | --- |
| C-S | methyl radical ([CH3]) + CC(=O)Oc1cocc1[S] | 2.825 |
| C-S | C[S] + CC(=O)Oc1[c]coc1 | 4.077 |
| C-O | CSc1[c]coc1 + CC([O])=O | 4.570 |
| C-O | CSc1cocc1[O] + acetyl radical (C[C]=O) | 3.109 |
| C-C | CSc1cocc1O[C]=O + methyl radical ([CH3]) | 4.135 |
| C-H | [CH2]Sc1cocc1OC(C)=O + hydrogen atom ([H]) | 4.127 |
| C-H | CSc1[c]occ1OC(C)=O + hydrogen atom ([H]) | 5.228 |
| C-H | CSc1co[c]c1OC(C)=O + hydrogen atom ([H]) | 5.237 |
| C-H | [CH2]C(=O)Oc1cocc1SC + hydrogen atom ([H]) | 4.255 |

## COP(OC)OCB(O)O

| bond | radicals formed | enthalpy of homolysis (eV) |
| --- | --- | --- |
| C-O | methyl radical ([CH3]) + COP([O])OCB(O)O | 2.362 |
| O-P | methoxy radical (C[O]) + CO[P]OCB(O)O | 4.094 |
| O-P | CO[P]OC + [O]CB(O)O | 4.012 |
| C-O | COP([O])OC + [CH2]B(O)O | 2.311 |
| C-B | [CH2]OP(OC)OC + O[B]O | 4.379 |
| B-O | COP(OC)OC[B]O + hydroxyl radical ([OH]) | 6.692 |
| C-H | [CH2]OP(OC)OCB(O)O + hydrogen atom ([H]) | 4.285 |
| C-H | COP(OC)O[CH]B(O)O + hydrogen atom ([H]) | 3.976 |
| O-H | COP(OC)OCB([O])O + hydrogen atom ([H]) | 5.193 |